**Calculated bond strengths (isolated molecules, 298.15 K, some bonds left out, ±2 kJ/mol)**

**O=[N+]([O-])CC(CO)CCl**

bond: radicals formed | bond dissociation enthalpy (kJ/mol)
- C-C: [CH2][N+](=O)[O-] + OC[CH]CCl | 372.2
- C-C: O=[N+]([O-])C[CH]CCl + [CH2]O | 360.6
- C-O: [CH2]C(CCl)C[N+](=O)[O-] + hydroxyl radical, [OH] | 397.6
- C-C: O=[N+]([O-])C[CH]CO + [CH2]Cl | 364.5
- C-Cl: [CH2]C(CO)C[N+](=O)[O-] + chlorine atom, [Cl] | 354.4
- C-H: O=[N+]([O-])[CH]C(CO)CCl + hydrogen atom, [H] | 408.6
- C-H: O=[N+]([O-])C[C](CO)CCl + hydrogen atom, [H] | 400.8
- C-H: O=[N+]([O-])CC([CH]O)CCl + hydrogen atom, [H] | 398.9
- O-H: [O]CC(CCl)C[N+](=O)[O-] + hydrogen atom, [H] | 442.6
- C-H: O=[N+]([O-])CC([CH]Cl)CO + hydrogen atom, [H] | 409.1
- C-N: O=[N+][O-] + [CH2]C(CO)CCl | 257.1

**O=[N+]([O-])c1ccc(CC(CO)c2ccco2)cc1**

- C-C: O=[N+]([O-])c1cc[c]cc1 + [CH2]C(CO)c1ccco1 | 442.8
- C-C: [CH2]c1ccc([N+](=O)[O-])cc1 + OC[CH]c1ccco1 | 267.2
- C-C: O=[N+]([O-])c1ccc(C[CH]c2ccco2)cc1 + [CH2]O | 303.7
- C-O: [CH2]C(Cc1ccc([N+](=O)[O-])cc1)c1ccco1 + hydroxyl radical, [OH] | 399.8
- C-C: O=[N+]([O-])c1ccc(C[CH]CO)cc1 + [c]1ccco1 | 471.4
- C-H: O=[N+]([O-])c1[c]cc(CC(CO)c2ccco2)cc1 + hydrogen atom, [H] | 482.6
- C-H: O=[N+]([O-])c1c[c]c(CC(CO)c2ccco2)cc1 + hydrogen atom, [H] | 473.1
- C-H: O=[N+]([O-])c1ccc([CH]C(CO)c2ccco2)cc1 + hydrogen atom, [H] | 372.8
- C-H: O=[N+]([O-])c1ccc(C[C](CO)c2ccco2)cc1 + hydrogen atom, [H] | 356.8
- C-H: O=[N+]([O-])c1ccc(CC([CH]O)c2ccco2)cc1 + hydrogen atom, [H] | 399.1
- O-H: [O]CC(Cc1ccc([N+](=O)[O-])cc1)c1ccco1 + hydrogen atom, [H] | 440.0
- C-H: O=[N+]([O-])c1ccc(CC(CO)c2[c]cco2)cc1 + hydrogen atom, [H] | 502.8
- C-H: O=[N+]([O-])c1ccc(CC(CO)c2c[c]co2)cc1 + hydrogen atom, [H] | 502.8
- C-H: O=[N+]([O-])c1ccc(CC(CO)c2cc[c]o2)cc1 + hydrogen atom, [H] | 502.6

**OCC(CB(O)O)c1ccco1**

- C-O: hydroxyl radical, [OH] + [CH2]C(CB(O)O)c1ccco1 | 400.6
- C-C: [CH2]O + OB(O)C[CH]c1ccco1 | 291.1
- C-C: OC[CH]c1ccco1 + [CH2]B(O)O | 297.1
- C-B: [CH2]C(CO)c1ccco1 + O[B]O | 436.9
- B-O: O[B]CC(CO)c1ccco1 + hydroxyl radical, [OH] | 631.4
- C-C: OC[CH]CB(O)O + [c]1ccco1 | 449.4
- O-H: [O]CC(CB(O)O)c1ccco1 + hydrogen atom, [H] | 442.0
- C-H: O[CH]C(CB(O)O)c1ccco1 + hydrogen atom, [H] | 403.3
- C-H: OC[C](CB(O)O)c1ccco1 + hydrogen atom, [H] | 344.8
- C-H: OCC([CH]B(O)O)c1ccco1 + hydrogen atom, [H] | 400.5
- O-H: [O]B(O)CC(CO)c1ccco1 + hydrogen atom, [H] | 477.7
- C-H: OCC(CB(O)O)c1[c]cco1 + hydrogen atom, [H] | 496.0
- C-H: OCC(CB(O)O)c1c[c]co1 + hydrogen atom, [H] | 502.1
- C-H: OCC(CB(O)O)c1cc[c]o1 + hydrogen atom, [H] | 500.8

**OCC(CBr)OC(F)(F)F**

- C-O: hydroxyl radical, [OH] + [CH2]C(CBr)OC(F)(F)F | 401.6
- C-C: [CH2]O + FC(F)(F)O[CH]CBr | 353.9
- C-C: OC[CH]OC(F)(F)F + [CH2]Br | 378.6
- C-Br: [CH2]C(CO)OC(F)(F)F + bromine atom, [Br] | 297.3
- C-O: OC[CH]CBr + [O]C(F)(F)F | 398.8
- C-O: [O]C(CO)CBr + F[C](F)F | 439.0
- C-F: OCC(CBr)O[C](F)F + fluorine atom, [F] | 535.0
- O-H: [O]CC(CBr)OC(F)(F)F + hydrogen atom, [H] | 448.4
- C-H: O[CH]C(CBr)OC(F)(F)F + hydrogen atom, [H] | 405.1
- C-H: OC[C](CBr)OC(F)(F)F + hydrogen atom, [H] | 408.7
- C-H: OCC([CH]Br)OC(F)(F)F + hydrogen atom, [H] | 420.5